## Reaction thermochemistry (calculated, isolated molecules, 298.15 K, ±0.02 eV)

| reaction | type | ΔH (eV) | ΔG (eV) |
| --- | --- | --- | --- |
| COOCCCF + ClCl -> FCCCOOCCl + Cl | chlorination of a saturated carbon | -1.317 | -1.285 |
| COOCCCF + C -> CCCF + COOC | exchange of groups with methane | 0.256 | 0.178 |
| COOCCCF + ClCl -> COOCC(Cl)CF + Cl | chlorination of a saturated carbon | -1.223 | -1.189 |
| COOCCCF + [H][H] -> CO + OCCCF | reduction of the peroxide with hydrogen | -2.912 | -3.061 |
| COOCCCF + C -> CCCOOC + CF | exchange of groups with methane | 0.286 | 0.238 |